Conformers, calculated (gas phase, atoms numbered as in the SMILES, hydrogens last, from a machine-learned potential, ±0.4 kJ/mol)

C=C(C)C/C=C/S

conformer	shape	relative energy (kJ/mol)
1	C1-C2-C4-C5 -111°; C2-C4-C5-C6 -117°; C5-C6-S7-H17 0°	0.0
2	C1-C2-C4-C5 12°; C2-C4-C5-C6 -116°; C5-C6-S7-H17 1°	1.0
3	C1-C2-C4-C5 -112°; C2-C4-C5-C6 -117°; C5-C6-S7-H17 -179°	1.5
4	C1-C2-C4-C5 -10°; C2-C4-C5-C6 115°; C5-C6-S7-H17 -179°	2.3
5	C1-C2-C4-C5 -106°; C2-C4-C5-C6 18°; C5-C6-S7-H17 -2°	2.3

C=C(C)C/C=C\S

conformer	shape	relative energy (kJ/mol)
1	C1-C2-C4-C5 112°; C2-C4-C5-C6 105°; C5-C6-S7-H17 168°	0.0
2	C1-C2-C4-C5 -5°; C2-C4-C5-C6 83°; C5-C6-S7-H17 -22°	0.9
3	C1-C2-C4-C5 4°; C2-C4-C5-C6 -96°; C5-C6-S7-H17 -157°	1.8
4	C1-C2-C4-C5 -111°; C2-C4-C5-C6 -103°; C5-C6-S7-H17 7°	2.9